Deprotonation enthalpies (computed, gas phase, 298.15 K, from a machine-learned potential, ±0.6 kcal/mol)

C=Cc1c(NO)c(OC(F)(F)F)cc2sccc12:

ion formed	atom	deprotonation enthalpy (kcal/mol)
C=Cc1c([N-]O)c(OC(F)(F)F)cc2sccc12	N	347.5
C=Cc1c(N[O-])c(OC(F)(F)F)cc2sccc12	O	351.2

C=Cc1c[nH]c(OCF)c1C(C)=O:

ion formed	atom	deprotonation enthalpy (kcal/mol)
C=Cc1c[n-]c(OCF)c1C(C)=O	N	330.8
C=Cc1c[nH]c(OCF)c1C([CH2-])=O	C	360.7